Distorted molecules: calculated forces (hartree/bohr, ±0.00018) and positions (bohr); atoms in the order of the SMILES, hydrogens last

O=N[C@@H](CB(O)O)C(F)F

Energy above the relaxed shape: 0.0972 hartree

{"atoms": ["O", "N", "C", "C", "B", "O", "O", "C", "F", "F", "H", "H", "H", "H", "H", "H"],
 "forces": [[0.0306, -0.0284, 0.0154], [-0.0296, 0.0817, -0.0041], [0.0687, -0.0935, 0.0225], [-0.0367, -0.0388, 0.0927], [0.0349, -0.0307, 0.0638], [-0.1093, 0.0018, -0.0972], [0.1881, -0.0305, 0.0322], [-0.0384, -0.0457, 0.1076], [-0.0262, 0.0513, 0.0063], [-0.0215, -0.0266, -0.0397], [-0.0115, 0.0206, -0.0343], [0.0341, 0.0195, -0.0678], [-0.0092, 0.0368, -0.0117], [0.0676, 0.0113, -0.0013], [-0.187, 0.032, -0.0027], [0.0454, 0.0393, -0.0817]],
 "positions": [[-1.032, 3.89, -0.297], [0.912, 3.083, 0.772], [1.169, 0.52, 1.056], [0.041, -1.052, -1.083], [-2.914, -0.503, -1.022], [-4.049, -0.345, -3.127], [-4.233, -0.723, 1.148], [4.258, 0.107, 1.064], [5.012, -2.538, 1.197], [5.349, 1.356, 3.184], [0.857, -0.233, 3.104], [0.56, -0.365, -2.761], [0.522, -3.154, -0.725], [-6.015, -0.558, -3.079], [-5.791, -0.464, 1.137], [5.07, 0.658, -0.496]]}

CN(/C=C/S)CC(F)(F)F

Energy above the relaxed shape: 0.2755 hartree

{"atoms": ["C", "N", "C", "C", "S", "C", "C", "F", "F", "F", "H", "H", "H", "H", "H", "H", "H", "H"],
 "forces": [[-0.1384, -0.0165, 0.0102], [0.0881, 0.0692, -0.1188], [-0.0379, -0.1126, -0.0025], [0.0307, 0.0207, -0.0168], [-0.0119, 0.0697, -0.0303], [-0.2429, 0.1885, 0.3107], [0.0454, -0.1082, 0.2915], [-0.0207, 0.054, 0.0638], [-0.1021, -0.1816, -0.22], [0.0944, 0.2192, -0.1267], [0.0639, 0.0019, 0.0773], [0.0127, -0.0121, -0.0287], [0.0096, 0.015, 0.0104], [0.0104, 0.0013, -0.027], [-0.0222, 0.0241, 0.0653], [0.0238, -0.0555, 0.0226], [0.0259, 0.0194, -0.0305], [0.1712, -0.1964, -0.2506]],
 "positions": [[-0.722, -0.569, 2.94], [0.499, -1.586, 0.932], [2.309, 0.481, -0.113], [3.316, 2.316, 1.1], [6.209, 3.483, 0.138], [-0.852, -2.534, -1.285], [-2.942, -0.756, -2.811], [-4.861, -0.192, -1.247], [-4.013, -2.23, -4.008], [-2.084, 1.021, -3.688], [0.457, -0.398, 4.354], [-1.863, 1.251, 3.1], [-2.174, -2.059, 3.397], [3.121, -0.31, -1.741], [2.711, 2.669, 2.853], [5.235, 6.133, -0.855], [-2.319, -3.855, -0.191], [-0.249, -3.423, -2.443]]}

C=CCOCOCC#CC

Energy above the relaxed shape: 0.0077 hartree

{"atoms": ["C", "C", "C", "O", "C", "O", "C", "C", "C", "C", "H", "H", "H", "H", "H", "H", "H", "H", "H", "H", "H", "H"],
 "forces": [[-0.0092, -0.0128, -0.0064], [0.0037, 0.015, -0.0001], [0.0108, -0.0216, -0.0212], [-0.0305, 0.0048, 0.0082], [0.0306, 0.0108, -0.019], [-0.0047, -0.0121, 0.0074], [-0.0228, 0.0078, 0.0009], [0.0111, -0.0012, -0.0044], [0.001, -0.009, -0.0032], [-0.0089, 0.0181, -0.0229], [0.008, 0.0023, 0.01], [0.0057, 0.0066, -0.0008], [-0.0113, -0.0062, 0.0049], [0.0002, 0.0058, 0.0002], [0.0061, 0.0009, -0.003], [-0.0126, -0.0048, 0.0139], [-0.0011, 0.011, 0.0098], [0.0012, 0.0006, -0.001], [0.0161, -0.0025, 0.0036], [0.0147, -0.0044, 0.0145], [-0.0091, -0.0041, 0.0058], [0.0011, -0.0048, 0.0029]],
 "positions": [[-1.5, 0.046, -8.405], [-1.473, -0.773, -6.022], [0.712, -0.487, -4.249], [0.041, 0.836, -2.102], [1.881, 0.985, -0.275], [2.573, -1.306, 0.788], [0.597, -2.369, 2.275], [-0.072, -0.847, 4.542], [-0.46, 0.479, 6.362], [-1.003, 1.926, 8.638], [-3.125, -0.264, -9.663], [0.159, 0.806, -9.285], [-3.129, -1.594, -5.227], [1.386, -2.4, -3.753], [2.238, 0.499, -5.213], [3.65, 1.738, -1.19], [1.117, 2.219, 1.13], [1.203, -4.248, 2.836], [-1.194, -2.521, 1.158], [0.382, 1.676, 10.055], [-2.83, 1.431, 9.357], [-1.082, 3.944, 8.152]]}